Calculated enthalpies of homolysis (gas phase, 298.15 K, some bonds left out, ±0.02 eV)

COCOC(=O)CF:

bond,radicals formed,enthalpy of homolysis (eV)
C-F,[CH2]C(=O)OCOC + [F],4.547
C-H,[CH2]OCOC(=O)CF + [H],4.299
C-H,CO[CH]OC(=O)CF + [H],4.271
C-O,COC[O] + O=[C]CF,4.176
C-H,COCOC(=O)[CH]F + [H],4.067
C-O,[CH2]OC + [O]C(=O)CF,3.975
C-C,COCO[C]=O + [CH2]F,3.891
C-O,C[O] + [CH2]OC(=O)CF,3.878
C-O,[CH3] + [O]COC(=O)CF,3.608

COCOC(=O)CN(C)C:

bond,radicals formed,enthalpy of homolysis (eV)
C-H,CO[CH]OC(=O)CN(C)C + [H],4.257
C-H,[CH2]OCOC(=O)CN(C)C + [H],4.257
C-O,COC[O] + CN(C)C[C]=O,4.081
C-H,[CH2]N(C)CC(=O)OCOC + [H],4.029
C-O,C[O] + [CH2]OC(=O)CN(C)C,3.838
C-O,[CH3] + CN(C)CC(=O)OC[O],3.571
C-C,COCO[C]=O + [CH2]N(C)C,3.561
C-H,COCOC(=O)[CH]N(C)C + [H],3.480
C-N,C[N]CC(=O)OCOC + [CH3],3.474
C-N,[CH2]C(=O)OCOC + C[N]C,3.224

COCOC(=O)CNC(C)=O:

bond,radicals formed,enthalpy of homolysis (eV)
N-H,COCOC(=O)C[N]C(C)=O + [H],4.739
C-H,[CH2]C(=O)NCC(=O)OCOC + [H],4.294
C-H,CO[CH]OC(=O)CNC(C)=O + [H],4.272
C-O,COC[O] + CC(=O)NC[C]=O,4.265
C-H,[CH2]OCOC(=O)CNC(C)=O + [H],4.250
C-N,COCOC(=O)C[NH] + C[C]=O,4.203
C-N,[CH2]C(=O)OCOC + CC([NH])=O,4.018
C-O,[CH2]OC + CC(=O)NCC([O])=O,3.986
C-O,C[O] + [CH2]OC(=O)CNC(C)=O,3.876
C-C,COCOC(=O)CN[C]=O + [CH3],3.870
C-C,COCO[C]=O + [CH2]NC(C)=O,3.740
C-H,COCOC(=O)[CH]NC(C)=O + [H],3.646
C-O,[CH3] + CC(=O)NCC(=O)OC[O],3.606